## Conformers, calculated (gas phase, atoms numbered as in the SMILES, hydrogens last, from a machine-learned potential, ±0.4 kJ/mol)

### C[C@@]1(Cl)CCC[C@H](/C=C\C(F)(F)F)C1

| conformer | shape | energy above the lowest (kJ/mol) |
| --- | --- | --- |
| 1 | C6-C7-C8-C9 128°; C8-C9-C10-F11 176°; C1 on C2 axial; Cl3 on C2 equatorial; C8 on C7 equatorial | 0.00 |
| 2 | C6-C7-C8-C9 136°; C8-C9-C10-F11 51°; C1 on C2 equatorial; Cl3 on C2 axial; C8 on C7 axial | 7.10 |
| 3 | C6-C7-C8-C9 72°; C8-C9-C10-F11 20°; C1 on C2 equatorial; Cl3 on C2 axial; C8 on C7 axial | 13.69 |

### CC(=O)N[C@@H]1CCN(NC(C)=O)C1

| conformer | shape | energy above the lowest (kJ/mol) |
| --- | --- | --- |
| 1 | C1-C2-N4-C5 176°; C2-N4-C5-C6 -82°; C7-N8-N9-C10 -106°; N8-N9-C10-C11 -14° | 0.00 |
| 2 | C1-C2-N4-C5 -177°; C2-N4-C5-C6 -167°; C7-N8-N9-C10 -135°; N8-N9-C10-C11 11° | 0.78 |
| 3 | C1-C2-N4-C5 -179°; C2-N4-C5-C6 55°; C7-N8-N9-C10 109°; N8-N9-C10-C11 9° | 1.23 |
| 4 | C1-C2-N4-C5 179°; C2-N4-C5-C6 59°; C7-N8-N9-C10 68°; N8-N9-C10-C11 179° | 3.81 |
| 5 | C1-C2-N4-C5 178°; C2-N4-C5-C6 -178°; C7-N8-N9-C10 134°; N8-N9-C10-C11 -12° | 5.02 |

### Cc1cc(/C=C/O)c(B(O)O)c(C(F)F)c1

| conformer | shape | energy above the lowest (kJ/mol) |
| --- | --- | --- |
| 1 | C3-C4-C5-C6 38°; C5-C6-O7-H23 3°; C4-C8-B9-O10 44°; C8-B9-O10-H24 1°; C8-B9-O11-H25 -177° | 0.00 |
| 2 | C3-C4-C5-C6 145°; C5-C6-O7-H23 -179°; C4-C8-B9-O10 119°; C8-B9-O10-H24 11°; C8-B9-O11-H25 2° | 12.49 |
| 3 | C3-C4-C5-C6 22°; C5-C6-O7-H23 0°; C4-C8-B9-O10 65°; C8-B9-O10-H24 180°; C8-B9-O11-H25 4° | 13.97 |
| 4 | C3-C4-C5-C6 31°; C5-C6-O7-H23 -173°; C4-C8-B9-O10 50°; C8-B9-O10-H24 -180°; C8-B9-O11-H25 -176° | 23.77 |
| 5 | C3-C4-C5-C6 136°; C5-C6-O7-H23 -2°; C4-C8-B9-O10 107°; C8-B9-O10-H24 175°; C8-B9-O11-H25 178° | 25.33 |

### O=C(Nc1nnncc1/N=C\c1ccsc1)[C@@H]1CCCSCN1

| conformer | shape | energy above the lowest (kJ/mol) |
| --- | --- | --- |
| 1 | O1-C2-N3-C4 179°; C2-N3-C4-N5 32°; C8-C9-N10-C11 -84°; N10-C11-C12-C13 159°; O1-C2-C17-C18 9° | 0.00 |
| 2 | O1-C2-N3-C4 179°; C2-N3-C4-N5 33°; C8-C9-N10-C11 -78°; N10-C11-C12-C13 -22°; O1-C2-C17-C18 8° | 0.80 |
| 3 | O1-C2-N3-C4 -4°; C2-N3-C4-N5 152°; C8-C9-N10-C11 133°; N10-C11-C12-C13 -25°; O1-C2-C17-C18 -28°; hydrogen bond N3-H···N23 2.09 Å | 1.00 |
| 4 | O1-C2-N3-C4 1°; C2-N3-C4-N5 11°; C8-C9-N10-C11 -82°; N10-C11-C12-C13 -8°; O1-C2-C17-C18 -39°; hydrogen bond N3-H···N23 2.05 Å | 12.47 |
| 5 | O1-C2-N3-C4 -4°; C2-N3-C4-N5 -7°; C8-C9-N10-C11 76°; N10-C11-C12-C13 11°; O1-C2-C17-C18 -29°; hydrogen bond N3-H···N23 2.06 Å | 12.56 |

### C(#C[C@@H]1CCCCc2cocc21)C1CCCC1

| conformer | shape | energy above the lowest (kJ/mol) |
| --- | --- | --- |
| 1 | differs in other angles | 0.00 |
| 2 | differs in other angles | 1.10 |
| 3 | differs in other angles | 10.26 |
| 4 | differs in other angles | 12.00 |
| 5 | differs in other angles | 12.59 |

### C=C[C@@H]1CNC(=O)C1

| conformer | shape | energy above the lowest (kJ/mol) |
| --- | --- | --- |
| 1 | C1-C2-C3-C4 -121° | 0.00 |
| 2 | C1-C2-C3-C4 -123° | 2.74 |
| 3 | C1-C2-C3-C4 126° | 3.08 |
| 4 | C1-C2-C3-C4 105° | 4.79 |

17
C=C[C@@H]1CNC(=O)C1 conformer 1, 0.00 kJ/mol
C 0.146 2.713 0.501
C -0.392 1.580 0.054
C 0.248 0.237 0.169
C 0.476 -0.443 -1.194
N 0.471 -1.849 -0.846
C -0.197 -2.133 0.310
O -0.438 -3.240 0.740
C -0.588 -0.800 0.927
H 1.112 2.719 0.989
H -0.364 3.659 0.396
H -1.366 1.604 -0.427
H 1.215 0.339 0.663
H -0.332 -0.194 -1.889
H 1.420 -0.143 -1.643
H 0.671 -2.587 -1.498
H -1.656 -0.656 0.747
H -0.427 -0.803 2.001

17
C=C[C@@H]1CNC(=O)C1 conformer 2, 2.74 kJ/mol
C -0.975 0.494 2.427
C -0.158 0.279 1.398
C -0.624 -0.002 0.003
C -0.048 -1.339 -0.513
N 1.203 -0.929 -1.116
C 1.238 0.381 -1.495
O 2.126 0.919 -2.120
C -0.049 1.015 -0.995
H -0.594 0.696 3.417
H -2.050 0.476 2.301
H 0.917 0.306 1.548
H -1.712 -0.022 -0.014
H -0.720 -1.795 -1.245
H 0.116 -2.048 0.297
H 1.889 -1.571 -1.472
H -0.705 1.147 -1.856
H 0.146 1.993 -0.565

17
C=C[C@@H]1CNC(=O)C1 conformer 3, 3.08 kJ/mol
C 1.559 -0.827 1.832
C 1.378 -0.901 0.515
C 0.116 -0.567 -0.215
C 0.329 0.462 -1.342
N -1.012 0.975 -1.532
C -1.811 0.849 -0.431
O -2.924 1.309 -0.304
C -1.021 0.050 0.593
H 0.770 -0.509 2.501
H 2.506 -1.092 2.277
H 2.200 -1.240 -0.107
H -0.261 -1.477 -0.691
H 0.715 0.005 -2.251
H 1.023 1.244 -1.020
H -1.266 1.621 -2.259
H -1.658 -0.666 1.104
H -0.644 0.762 1.331

17
C=C[C@@H]1CNC(=O)C1 conformer 4, 4.79 kJ/mol
C 2.125 0.578 -0.069
C 1.248 0.372 0.912
C -0.249 0.429 0.795
C -0.826 -1.007 0.805
N -0.844 -1.337 -0.603
C -0.844 -0.258 -1.434
O -0.919 -0.286 -2.644
C -0.753 0.969 -0.542
H 1.822 0.841 -1.072
H 3.185 0.480 0.112
H 1.620 0.096 1.894
H -0.649 0.991 1.639
H -0.196 -1.695 1.366
H -1.831 -1.022 1.236
H -0.998 -2.261 -0.966
H -0.129 1.736 -0.989
H -1.762 1.373 -0.441